Geometry and vibrations (calculated, isolated molecules, Å, at the energy minimum)

C=CC/C(=N\CC#N)OC, C7H10N2O:

Frequencies (harmonic, cm-1): 32, 63, 98, 100, 149, 197, 232, 263, 301, 306, 348, 387, 464, 548, 606, 665, 735, 844, 917, 933, 945, 951, 1021, 1022, 1049, 1104, 1141, 1185, 1228, 1231, 1268, 1309, 1326, 1364, 1370, 1459, 1480, 1491, 1492, 1503, 1508, 1691, 1717, 2292, 3045, 3062, 3067, 3112, 3121, 3143, 3143, 3163, 3176, 3240
Zero-point energy: 428.3 kJ/mol
Entropy at 298.15 K (vibrations below 60 cm^-1 counted as 60): 433.2 J/(mol K)
Rotational constants (GHz): 1.385, 1.122, 0.722

20
C=CC/C(=N\CC#N)OC C7H10N2O
N -1.2423 0.1905 -0.4934
H 0.7959 -1.5165 0.2692
H 1.9388 -0.6313 -0.7407
H -1.2142 1.0959 -2.9250
H 1.9539 0.3692 3.2342
C 1.5743 0.2633 1.1661
C -1.6938 -0.6180 0.6291
H -0.9881 2.4156 -1.7696
C 1.1186 -0.5210 -0.0322
C 1.6107 -0.2286 2.4029
N -1.6546 -3.1869 0.0841
H 1.8870 1.2844 0.9804
H -1.0935 -0.4623 1.5285
C -1.6870 -2.0565 0.3249
O 0.4856 0.9554 -1.7435
H -2.7175 -0.3346 0.8630
H 1.3090 -1.2474 2.6108
H 0.0904 2.2902 -3.1919
C 0.0042 0.1992 -0.7460
C -0.4776 1.7394 -2.4509

C=C[C@@H](C=O)N/C=C\C(=O)OC, C8H11NO3:

Frequencies (harmonic, cm-1): 27, 51, 64, 88, 98, 118, 150, 180, 185, 263, 302, 345, 367, 394, 398, 478, 608, 664, 691, 719, 736, 769, 804, 846, 946, 955, 958, 1000, 1019, 1044, 1060, 1136, 1161, 1186, 1215, 1220, 1256, 1280, 1308, 1322, 1327, 1402, 1414, 1458, 1472, 1495, 1510, 1525, 1677, 1686, 1733, 1787, 2960, 2976, 3062, 3141, 3146, 3166, 3171, 3173, 3243, 3244, 3514
Zero-point energy: 482.7 kJ/mol
Entropy at 298.15 K (vibrations below 60 cm^-1 counted as 60): 480.9 J/(mol K)
Rotational constants (GHz): 1.907, 0.429, 0.360

23
C=C[C@@H](C=O)N/C=C\C(=O)OC C8H11NO3
C 1.4712 -1.1336 -0.1532
H -1.6213 0.2312 2.1438
O 0.0534 -0.9969 -2.0492
O 1.9920 -2.1270 -2.1877
H 2.4689 -2.9902 -3.9403
C -0.5748 2.0614 1.9055
H 1.5300 -1.4805 -4.1063
C 0.6828 -0.4031 0.6749
H 2.4040 -1.5298 0.2097
C -2.5641 1.3610 0.6471
O -2.8174 1.1834 -0.5155
C 1.0814 -1.3893 -1.5224
H -0.0019 3.1811 3.5938
H -0.9565 1.6348 3.9323
H -0.1102 2.7276 1.1878
N -0.5013 0.1592 0.3589
C -1.2915 0.8759 1.3169
H -0.8639 0.0209 -0.5772
H 0.7173 -2.9663 -3.5956
C -0.5079 2.3068 3.2122
H -3.2482 1.9076 1.3169
C 1.6466 -2.4045 -3.5454
H 1.0114 -0.2295 1.6928

C/N=C(/CC1CC1)C(F)(F)F, C7H10F3N:

Frequencies (harmonic, cm-1): 30, 58, 62, 99, 142, 212, 253, 272, 293, 323, 394, 398, 484, 518, 555, 638, 721, 773, 783, 818, 846, 897, 961, 987, 1027, 1054, 1079, 1100, 1121, 1142, 1164, 1185, 1191, 1204, 1222, 1230, 1268, 1323, 1359, 1420, 1446, 1474, 1481, 1491, 1520, 1526, 1732, 3050, 3056, 3116, 3125, 3137, 3144, 3149, 3176, 3231, 3244
Zero-point energy: 434.9 kJ/mol
Entropy at 298.15 K (vibrations below 60 cm^-1 counted as 60): 442.0 J/(mol K)
Rotational constants (GHz): 1.692, 0.776, 0.646

21
C/N=C(/CC1CC1)C(F)(F)F C7H10F3N
H 1.6376 -0.0153 2.4884
C 0.2659 -1.7634 2.3528
C 1.2133 -0.7318 1.8026
H 0.5446 2.1111 -2.3567
H 1.9951 1.1375 -2.6538
H -0.8070 0.1312 2.0130
C -1.2275 1.4523 -0.6841
H 1.8610 -1.0285 0.9904
H -0.1710 -1.8211 -0.2832
F -1.7721 1.8478 -1.8396
H 0.2893 -2.7498 1.9136
F -2.2329 1.2783 0.1786
F -0.4845 2.4649 -0.2215
C -0.4032 0.1743 -0.8540
C -0.7106 -0.9531 0.0920
C 0.9087 1.1188 -2.6140
H 0.5527 0.8587 -3.6099
H 0.0480 -1.7401 3.4092
H -1.7778 -1.1786 0.0841
C -0.2539 -0.6430 1.5000
N 0.5244 0.0496 -1.7080

C/N=C(\CC1CC1)C(F)(F)F, C7H10F3N:

Frequencies (harmonic, cm-1): 40, 54, 84, 120, 159, 194, 204, 280, 325, 341, 382, 401, 433, 526, 584, 636, 723, 777, 798, 820, 850, 896, 953, 990, 1028, 1055, 1082, 1101, 1129, 1136, 1151, 1166, 1179, 1203, 1233, 1246, 1272, 1321, 1392, 1427, 1441, 1476, 1484, 1502, 1517, 1522, 1742, 3031, 3049, 3099, 3107, 3127, 3145, 3155, 3171, 3233, 3248
Zero-point energy: 435.1 kJ/mol
Entropy at 298.15 K (vibrations below 60 cm^-1 counted as 60): 438.9 J/(mol K)
Rotational constants (GHz): 1.443, 0.837, 0.630

21
C/N=C(\CC1CC1)C(F)(F)F C7H10F3N
H -1.2385 -0.6081 0.9959
H 0.2968 2.5590 2.2637
H -0.5733 2.9158 -0.0779
C -0.8762 2.0229 0.4462
H 1.1647 1.2045 0.3681
F -2.1607 -0.2460 -1.4873
H 2.7235 -0.2547 -1.2899
C 0.1648 0.9739 0.7088
H 2.8898 -1.9759 -1.0063
C 2.2662 -1.1106 -0.7943
H -1.8771 1.6838 0.2274
H -1.0128 1.3279 2.5499
F -2.0939 -2.2694 -0.7486
F -1.2615 -1.7977 -2.6774
C -0.2117 -0.4885 0.6499
H 2.2545 -0.9296 0.2816
H 0.4180 -1.0662 1.3290
N 0.9662 -1.3361 -1.3940
C -0.0843 -1.0636 -0.7425
C -0.3556 1.8106 1.8415
C -1.3990 -1.3520 -1.4436